Enthalpies of homolysis (calculated, isolated molecules, 298.15 K, ±0.02 eV)

**CC(=O)c1c[nH]c2ccccc12**

{"bond": "C-C", "radicals_formed": "methyl radical, [CH3] + O=[C]c1c[nH]c2ccccc12", "enthalpy_of_homolysis_ev": 3.652}
{"bond": "N-H", "radicals_formed": "CC(=O)C1=C[N]c2ccccc21 + hydrogen atom, [H]", "enthalpy_of_homolysis_ev": 4.060}
{"bond": "C-H", "radicals_formed": "[CH2]C(=O)c1c[nH]c2ccccc12 + hydrogen atom, [H]", "enthalpy_of_homolysis_ev": 4.193}
{"bond": "C-C", "radicals_formed": "acetyl radical, C[C]=O + [c]1c[nH]c2ccccc12", "enthalpy_of_homolysis_ev": 4.671}
{"bond": "C-H", "radicals_formed": "CC(=O)c1c[nH]c2c[c]ccc12 + hydrogen atom, [H]", "enthalpy_of_homolysis_ev": 4.897}
{"bond": "C-H", "radicals_formed": "CC(=O)c1c[nH]c2cc[c]cc12 + hydrogen atom, [H]", "enthalpy_of_homolysis_ev": 4.898}
{"bond": "C-H", "radicals_formed": "CC(=O)c1c[nH]c2ccc[c]c12 + hydrogen atom, [H]", "enthalpy_of_homolysis_ev": 4.906}
{"bond": "C-H", "radicals_formed": "CC(=O)c1c[nH]c2[c]cccc12 + hydrogen atom, [H]", "enthalpy_of_homolysis_ev": 4.923}
{"bond": "C-H", "radicals_formed": "CC(=O)c1[c][nH]c2ccccc12 + hydrogen atom, [H]", "enthalpy_of_homolysis_ev": 5.147}

**CP(C)c1c[nH]c2ccccc12**

{"bond": "C-P", "radicals_formed": "methyl radical, [CH3] + C[P]c1c[nH]c2ccccc12", "enthalpy_of_homolysis_ev": 3.022}
{"bond": "N-H", "radicals_formed": "CP(C)C1=C[N]c2ccccc21 + hydrogen atom, [H]", "enthalpy_of_homolysis_ev": 3.899}
{"bond": "C-P", "radicals_formed": "C[P]C + [c]1c[nH]c2ccccc12", "enthalpy_of_homolysis_ev": 4.107}
{"bond": "C-H", "radicals_formed": "[CH2]P(C)c1c[nH]c2ccccc12 + hydrogen atom, [H]", "enthalpy_of_homolysis_ev": 4.184}
{"bond": "C-H", "radicals_formed": "CP(C)c1c[nH]c2ccc[c]c12 + hydrogen atom, [H]", "enthalpy_of_homolysis_ev": 4.843}
{"bond": "C-H", "radicals_formed": "CP(C)c1c[nH]c2cc[c]cc12 + hydrogen atom, [H]", "enthalpy_of_homolysis_ev": 4.899}
{"bond": "C-H", "radicals_formed": "CP(C)c1c[nH]c2c[c]ccc12 + hydrogen atom, [H]", "enthalpy_of_homolysis_ev": 4.899}
{"bond": "C-H", "radicals_formed": "CP(C)c1c[nH]c2[c]cccc12 + hydrogen atom, [H]", "enthalpy_of_homolysis_ev": 4.908}
{"bond": "C-H", "radicals_formed": "CP(C)c1[c][nH]c2ccccc12 + hydrogen atom, [H]", "enthalpy_of_homolysis_ev": 5.166}

**CS(=O)(=O)c1c[nH]c2ccccc12**

{"bond": "C-S", "radicals_formed": "methyl radical, [CH3] + O=[S](=O)c1c[nH]c2ccccc12", "enthalpy_of_homolysis_ev": 3.136}
{"bond": "C-S", "radicals_formed": "C[S](=O)=O + [c]1c[nH]c2ccccc12", "enthalpy_of_homolysis_ev": 3.996}
{"bond": "N-H", "radicals_formed": "CS(=O)(=O)C1=C[N]c2ccccc21 + hydrogen atom, [H]", "enthalpy_of_homolysis_ev": 4.182}
{"bond": "C-H", "radicals_formed": "[CH2]S(=O)(=O)c1c[nH]c2ccccc12 + hydrogen atom, [H]", "enthalpy_of_homolysis_ev": 4.508}
{"bond": "C-H", "radicals_formed": "CS(=O)(=O)c1c[nH]c2c[c]ccc12 + hydrogen atom, [H]", "enthalpy_of_homolysis_ev": 4.908}
{"bond": "C-H", "radicals_formed": "CS(=O)(=O)c1c[nH]c2cc[c]cc12 + hydrogen atom, [H]", "enthalpy_of_homolysis_ev": 4.913}
{"bond": "C-H", "radicals_formed": "CS(=O)(=O)c1c[nH]c2[c]cccc12 + hydrogen atom, [H]", "enthalpy_of_homolysis_ev": 4.933}
{"bond": "C-H", "radicals_formed": "CS(=O)(=O)c1c[nH]c2ccc[c]c12 + hydrogen atom, [H]", "enthalpy_of_homolysis_ev": 4.963}
{"bond": "C-H", "radicals_formed": "CS(=O)(=O)c1[c][nH]c2ccccc12 + hydrogen atom, [H]", "enthalpy_of_homolysis_ev": 5.267}